**Tautomers (calculated, isolated molecules, 298.15 K, machine-learned potential, ±0.02 eV)**

tautomer A          tautomer B          ΔH (A to B) (eV)  ΔG (A to B) (eV)  B at equilibrium (%)
N#CC1CCC(=O)C(N)C1  N#CC1CCC(O)C(=N)C1  0.195             0.220             <1
N#CC1CCC(=O)C(N)C1  N#CC1CC=C(O)C(N)C1  0.347             0.367             <1
N#CC1CCC(=O)C(N)C1  N#CC1C=C(N)C(O)CC1  0.397             0.402             <1
N#CC1CCC(=O)C(N)C1  N#CC1CCC(O)=C(N)C1  0.219             0.224             <1
N#CC1CCC(=O)C(O)C1  N#CC1CCC(O)C(=O)C1  0.035             0.027             26
N#CC1CCC(=O)C(O)C1  N#CC1C=C(O)C(O)CC1  0.492             0.487             <1
N#CC1CCC(=O)C(O)C1  N#CC1CC=C(O)C(O)C1  0.474             0.458             <1
N#CC1CCC(=O)C(O)C1  N#CC1CCC(O)=C(O)C1  0.377             0.356             <1